Computed bonds broken and formed (gas phase, 298.15 K, bond dissociation enthalpies in kJ/mol, machine-learned potential, ±2 kJ/mol)

O=CC1(Cl)CCCC1 + chlorine (ClCl) -> O=CC1(Cl)CCCC1Cl + hydrogen chloride (Cl)
Broken: C-H in O=CC1(Cl)CCCC1 399.3, Cl-Cl in chlorine (ClCl) 242.0
Formed: C-Cl in O=CC1(Cl)CCCC1Cl 332.6, H-Cl in hydrogen chloride (Cl) 431.1
ΔH = 641.3 - 763.7 = -122.4 kJ/mol

O=CC1CCC(Cl)N1 + water (O) -> O=C(O)C1CCC(Cl)N1 + hydrogen ([H][H])
Broken: C-H in O=CC1CCC(Cl)N1 374.4, O-H in water (O) 496.4
Formed: C-O in O=C(O)C1CCC(Cl)N1 456.8, H-H in hydrogen ([H][H]) 435.4
ΔH = 870.8 - 892.2 = -21.4 kJ/mol